Calculated conformers (gas phase, atoms numbered as in the SMILES, hydrogens last, from a machine-learned potential, ±0.004 eV)

C=Cc1cc(C(C)=O)ccn1:

| conformer | shape | ΔE (eV) |
| --- | --- | --- |
| 1 | C1-C2-C3-C4 180°; C4-C5-C6-C7 179° | 0.000 |
| 2 | C1-C2-C3-C4 179°; C4-C5-C6-C7 0° | 0.004 |
| 3 | C1-C2-C3-C4 1°; C4-C5-C6-C7 -179° | 0.026 |
| 4 | C1-C2-C3-C4 -6°; C4-C5-C6-C7 -3° | 0.031 |

C=Cc1cc(C(C)C)ccn1:

| conformer | shape | ΔE (eV) |
| --- | --- | --- |
| 1 | C1-C2-C3-C4 180°; C4-C5-C6-C7 62° | 0.000 |
| 2 | C1-C2-C3-C4 -180°; C4-C5-C6-C7 -119° | 0.000 |
| 3 | C1-C2-C3-C4 -3°; C4-C5-C6-C7 117° | 0.028 |
| 4 | C1-C2-C3-C4 -5°; C4-C5-C6-C7 60° | 0.031 |

C=Cc1cc(C)ccn1:

| conformer | shape | ΔE (eV) |
| --- | --- | --- |
| 1 | C1-C2-C3-C4 180° | 0.000 |
| 2 | C1-C2-C3-C4 -2° | 0.029 |

18
C=Cc1cc(C)ccn1 conformer 1, 0.000 eV
C 0.4438 -0.8032 -3.3307
C 0.4648 -1.1494 -2.0417
C 0.1315 -0.2323 -0.9420
C 0.1767 -0.6860 0.3763
C -0.1336 0.1741 1.4250
C -0.1181 -0.2931 2.8501
C -0.4782 1.4786 1.0897
C -0.4996 1.8484 -0.2511
N -0.2056 1.0285 -1.2559
H 0.1701 0.2009 -3.6201
H 0.6987 -1.5146 -4.1016
H 0.7411 -2.1563 -1.7529
H 0.4603 -1.7114 0.5766
H -1.0878 -0.7098 3.1239
H 0.0934 0.5306 3.5286
H 0.6305 -1.0686 3.0001
H -0.7236 2.2025 1.8547
H -0.7646 2.8610 -0.5288

18
C=Cc1cc(C)ccn1 conformer 2, 0.029 eV
C -2.8307 0.0215 1.4640
C -2.4539 0.2526 0.2036
C -1.0809 0.1985 -0.3194
C 0.0296 -0.0769 0.4844
C 1.2988 -0.1195 -0.0728
C 2.5061 -0.4428 0.7565
C 1.4040 0.1265 -1.4416
C 0.2537 0.3965 -2.1661
N -0.9700 0.4363 -1.6342
H -2.1285 -0.2370 2.2443
H -3.8708 0.0882 1.7454
H -3.1925 0.5043 -0.5463
H -0.0980 -0.2542 1.5434
H 2.7518 -1.5017 0.6714
H 3.3728 0.1252 0.4236
H 2.3301 -0.2238 1.8075
H 2.3661 0.1113 -1.9351
H 0.3125 0.5950 -3.2287

C=Cc1cc(C2CC2)ccn1:

| conformer | shape | ΔE (eV) |
| --- | --- | --- |
| 1 | C1-C2-C3-C4 -180°; C4-C5-C6-C7 -145° | 0.000 |
| 2 | C1-C2-C3-C4 -6°; C4-C5-C6-C7 144° | 0.029 |
| 3 | C1-C2-C3-C4 16°; C4-C5-C6-C7 -35° | 0.034 |
| 4 | C1-C2-C3-C4 180°; C4-C5-C6-C7 -126° | 0.067 |
| 5 | C1-C2-C3-C4 -4°; C4-C5-C6-C7 -49° | 0.094 |

C=Cc1cc(C=O)ccn1:

| conformer | shape | ΔE (eV) |
| --- | --- | --- |
| 1 | C1-C2-C3-C4 -180°; C4-C5-C6-O7 0° | 0.000 |
| 2 | C1-C2-C3-C4 1°; C4-C5-C6-O7 1° | 0.028 |

17
C=Cc1cc(C=O)ccn1 conformer 1, 0.000 eV
C 2.0440 -2.1970 -1.3572
C 0.8603 -1.5801 -1.3608
C 0.4650 -0.5575 -0.3833
C -0.7970 0.0268 -0.4609
C -1.1531 0.9923 0.4739
C -2.4871 1.6401 0.4314
O -3.3333 1.3842 -0.3915
C -0.2377 1.3452 1.4549
C 1.0012 0.7076 1.4553
N 1.3532 -0.2174 0.5696
H 2.2792 -2.9433 -2.1009
H 2.7845 -1.9593 -0.6076
H 0.1209 -1.8228 -2.1138
H -1.4990 -0.2578 -1.2322
H -2.6683 2.3912 1.2197
H -0.4753 2.0930 2.1994
H 1.7426 0.9546 2.2041

17
C=Cc1cc(C=O)ccn1 conformer 2, 0.028 eV
C 0.3356 1.4306 2.7029
C 0.2247 1.8253 1.4320
C 0.0728 0.9427 0.2672
C 0.0118 -0.4481 0.3679
C -0.1354 -1.1988 -0.7887
C -0.2075 -2.6799 -0.7278
O -0.1551 -3.3144 0.2988
C -0.2176 -0.5464 -2.0143
C -0.1479 0.8405 -2.0206
N -0.0069 1.5748 -0.9174
H 0.4419 2.1564 3.4946
H 0.3247 0.3890 2.9917
H 0.2417 2.8782 1.1838
H 0.0744 -0.9552 1.3197
H -0.3154 -3.1848 -1.7033
H -0.3336 -1.1004 -2.9361
H -0.2082 1.3904 -2.9505

C=Cc1cc(Cl)ccn1:

| conformer | shape | ΔE (eV) |
| --- | --- | --- |
| 1 | C1-C2-C3-C4 180° | 0.000 |
| 2 | C1-C2-C3-C4 -5° | 0.030 |

15
C=Cc1cc(Cl)ccn1 conformer 1, 0.000 eV
C 0.7912 -1.9285 1.9735
C 0.4294 -0.6626 1.7542
C 0.0976 -0.1273 0.4266
C -0.2734 1.2130 0.3009
C -0.5834 1.6956 -0.9598
Cl -1.0489 3.3451 -1.1606
C -0.5212 0.8523 -2.0560
C -0.1407 -0.4660 -1.8219
N 0.1635 -0.9581 -0.6251
H 1.0249 -2.2722 2.9697
H 0.8556 -2.6286 1.1534
H 0.3658 0.0374 2.5782
H -0.3200 1.8580 1.1660
H -0.7595 1.2019 -3.0484
H -0.0807 -1.1600 -2.6506

15
C=Cc1cc(Cl)ccn1 conformer 2, 0.030 eV
C 1.1248 -2.1499 1.4224
C 1.3565 -1.3451 0.3828
C 0.4823 -0.2599 -0.0844
C -0.7803 -0.0189 0.4676
C -1.5272 1.0261 -0.0398
Cl -3.0951 1.3550 0.6025
C -1.0231 1.8081 -1.0700
C 0.2378 1.4846 -1.5500
N 0.9822 0.4808 -1.0843
H 0.2401 -2.0668 2.0380
H 1.8332 -2.9202 1.6869
H 2.2615 -1.4534 -0.1999
H -1.1738 -0.6316 1.2637
H -1.5913 2.6279 -1.4812
H 0.6724 2.0632 -2.3545